**Calculated isomers (gas phase, 298.15 K)**

C7H12N2 (±0.4 kcal/mol):

isomer                      enthalpy above the lowest of these (kcal/mol)
C=C(C)C[C@@H](C#N)CN        0.0
CC(C)C/C=N/CC#N             1.8
C/C(=C\CC#N)N(C)C           9.2
CN(C)[C@@H]1C[C@@H]1CC#N    17.7
C#C[C@@H]1CCC[C@H](N)N1     22.8
CC#CC/C(CN)=N\C             35.3
C#CN1CC[C@@H](CN)C1         37.5
C[C@@H](C=[N+]=[N-])CC1CC1  41.6

C6H10FNO2 (±0.2 kcal/mol):

isomer            enthalpy above the lowest of these (kcal/mol)
CO/C(CCF)=N/CC=O  0.0
CO/C(CCF)=N\CC=O  3.2

C7H16O (±0.4 kcal/mol):

isomer             enthalpy above the lowest of these (kcal/mol)
CC(C)C[C@@H](C)CO  0.0
COC[C@@H](C)C(C)C  10.1

C10H15N (±0.2 kcal/mol):

isomer                        enthalpy above the lowest of these (kcal/mol)
C=C[C@@H](N)C[C@H](C#CC)C=C   0.0
C=C[C@@H](C#CC)C[C@@H](N)C=C  0.4

C7H15NO (±0.19 kcal/mol):

isomer                 enthalpy above the lowest of these (kcal/mol)
CO[C@@H]1CCC[C@H]1CN   0.0
CO[C@@H]1CCC[C@@H]1CN  0.3

C10H16N2Si (±0.6 kcal/mol):

isomer                       enthalpy above the lowest of these (kcal/mol)
C[Si](C)(C)c1nccc(C2CC2)n1   0.0
CN(/C=C/c1ccc(N)cc1)C[SiH3]  29.5

C15H23N5O4 (±0.3 kcal/mol):

isomer                                                     enthalpy above the lowest of these (kcal/mol)
CCC(=O)N(c1nnn[nH]1)[C@@H](OC(=O)OC)[C@@]12CCCC[C@@H]1CC2  0.0
CCC(=O)N(c1nnn[nH]1)[C@@H](OC(=O)OC)[C@]12CCCC[C@H]1CC2    1.9
CCC(=O)N(c1nnn[nH]1)[C@@H](OC(=O)OC)[C@]12CCCC[C@@H]1CC2   15.3
CCC(=O)N(c1nnn[nH]1)[C@@H](OC(=O)OC)[C@@]12CCCC[C@H]1CC2   16.4

C9H12F3NO3S (±0.3 kcal/mol):

isomer                                  enthalpy above the lowest of these (kcal/mol)
COC(=O)[C@@]12C[C@]1(OC(F)(F)F)NCCCS2   0.0
COC(=O)[C@@]12C[C@@]1(OC(F)(F)F)NCCCS2  16.0